Computed reaction enthalpies from bond strengths (isolated molecules, 298.15 K, bond dissociation enthalpies in kcal/mol, ±0.5 kcal/mol):

CC(C)(C)CC#CCC(F)(F)F + methane, C -> CCC#CCC(C)(C)C + fluoroform, FC(F)F; broken C-C in CC(C)(C)CC#CCC(F)(F)F 88.2, C-H in methane, C 104.7; formed C-C in CCC#CCC(C)(C)C 78.3, C-H in fluoroform, FC(F)F 106.6; ΔH 192.9 - 184.9 = 8.0 kcal/mol

CC(C)(C)CC#CCC=O + hydrogen chloride, Cl -> chloromethane, CCl + CC(C)CC#CCC=O; broken C-C in CC(C)(C)CC#CCC=O 88.8, Cl-H in hydrogen chloride, Cl 103.0; formed C-Cl in chloromethane, CCl 83.6, C-H in CC(C)CC#CCC=O 97.9; ΔH 191.8 - 181.5 = 10.3 kcal/mol

CC(C)CC#CCBr + hydrogen chloride, Cl -> CC(Cl)CC#CCBr + methane, C; broken C-C in CC(C)CC#CCBr 90.0, Cl-H in hydrogen chloride, Cl 103.0; formed C-Cl in CC(Cl)CC#CCBr 86.0, C-H in methane, C 104.7; ΔH 193.0 - 190.7 = 2.3 kcal/mol

CC(C)CC#CCC(=O)O + water, O -> methanol, CO + CCCC#CCC(=O)O; broken C-C in CC(C)CC#CCC(=O)O 90.0, O-H in water, O 118.6; formed C-O in methanol, CO 91.8, C-H in CCCC#CCC(=O)O 100.0; ΔH 208.6 - 191.8 = 16.8 kcal/mol

CC(C)CC#CCC(C)C + water, O -> methanol, CO + CCCC#CCC(C)C; broken C-C in CC(C)CC#CCC(C)C 89.9, O-H in water, O 118.6; formed C-O in methanol, CO 91.8, C-H in CCCC#CCC(C)C 99.8; ΔH 208.5 - 191.6 = 16.9 kcal/mol